Acidities of CC1CCC(=O)C(N(C)C)C1 (computed, gas phase, 298.15 K, ±2 kJ/mol)

ion formed	atom	deprotonation enthalpy (kJ/mol)
CC1CCC(=O)[C-](N(C)C)C1	C	1522
CC1C[CH-]C(=O)C(N(C)C)C1	C	1527